Computed bonds broken and formed (gas phase, 298.15 K, bond dissociation enthalpies in kJ/mol, ±2 kJ/mol)

COCOc1cccc(OC(C)=O)c1 + water, O → acetic acid, CC(=O)O + COCOc1cccc(O)c1
Broken: C-O in COCOc1cccc(OC(C)=O)c1 315.9, O-H in water, O 496.4
Formed: C-O in acetic acid, CC(=O)O 457.5, O-H in COCOc1cccc(O)c1 363.5
ΔH = 812.3 - 821.0 = -8.7 kJ/mol

COc1cccc(OCC(C)C)c1 + hydrogen chloride, Cl → COc1cc(Cl)cc(OCC(C)C)c1 + hydrogen, [H][H]
Broken: C-H in COc1cccc(OCC(C)C)c1 470.3, Cl-H in hydrogen chloride, Cl 431.1
Formed: C-Cl in COc1cc(Cl)cc(OCC(C)C)c1 405.1, H-H in hydrogen, [H][H] 435.4
ΔH = 901.4 - 840.5 = 60.9 kJ/mol

COc1cccc(OCC(N)=O)c1 + hydrogen chloride, Cl → NCl + COc1cccc(OCC=O)c1
Broken: N-C in COc1cccc(OCC(N)=O)c1 425.0, Cl-H in hydrogen chloride, Cl 431.1
Formed: N-Cl in NCl 256.4, C-H in COc1cccc(OCC=O)c1 375.6
ΔH = 856.1 - 632.0 = 224.1 kJ/mol

COc1cccc(OCC=O)c1 + hydrogen fluoride, F → O=CCF + COc1cccc(O)c1
Broken: C-O in COc1cccc(OCC=O)c1 235.5, F-H in hydrogen fluoride, F 570.3
Formed: C-F in O=CCF 428.0, O-H in COc1cccc(O)c1 361.4
ΔH = 805.8 - 789.4 = 16.4 kJ/mol